Reaction enthalpies from bond strengths, calculated (isolated molecules, 298.15 K, bond dissociation enthalpies in kJ/mol, machine-learned potential, ±2 kJ/mol):

CC(=O)C1CCNC1 + CCl (chloromethane) -> C (methane) + CC(=O)C1(Cl)CCNC1
Broken: H-C in CC(=O)C1CCNC1 366, C-Cl in CCl (chloromethane) 350
Formed: H-C in C (methane) 438, C-Cl in CC(=O)C1(Cl)CCNC1 304
ΔH = 716 - 742 = -26 kJ/mol